Heats of reaction, calculated (isolated molecules, 298.15 K, ±0.017 eV)

reaction,heat of reaction (eV),ΔG (eV)
SC1CN1 = SC1C=N1 + [H][H],1.538,1.136
SC1(Cl)C=N1 + Cl = SC1C=N1 + ClCl,1.226,1.203